Bond strengths (calculated, gas phase, 298.15 K, ±0.4 kcal/mol)

C#CCSCC#N

| bond | radicals formed | bond dissociation enthalpy (kcal/mol) |
| --- | --- | --- |
| C-C | [C]#C + [CH2]SCC#N | 118.1 |
| C-S | C#C[CH2] + N#CC[S] | 64.2 |
| C-S | C#CC[S] + [CH2]C#N | 66.7 |
| C-C | C#CCS[CH2] + [C]#N | 112.1 |
| C-H | [C]#CCSCC#N + hydrogen atom, [H] | 133.7 |
| C-H | C#C[CH]SCC#N + hydrogen atom, [H] | 84.9 |
| C-H | C#CCS[CH]C#N + hydrogen atom, [H] | 86.4 |

C#CCSCC(=O)O

| bond | radicals formed | bond dissociation enthalpy (kcal/mol) |
| --- | --- | --- |
| C-C | [C]#C + [CH2]SCC(=O)O | 117.4 |
| C-S | C#C[CH2] + O=C(O)C[S] | 63.2 |
| C-S | C#CC[S] + [CH2]C(=O)O | 70.2 |
| C-C | C#CCS[CH2] + O=[C]O | 84.8 |
| C-O | C#CCSC[C]=O + hydroxyl radical, [OH] | 107.9 |
| C-H | [C]#CCSCC(=O)O + hydrogen atom, [H] | 133.3 |
| C-H | C#C[CH]SCC(=O)O + hydrogen atom, [H] | 84.2 |
| C-H | C#CCS[CH]C(=O)O + hydrogen atom, [H] | 87.2 |
| O-H | C#CCSCC([O])=O + hydrogen atom, [H] | 107.6 |